Calculated dissociation curves (isolated molecules, molecules kept rigid in the shapes that they have in contact, zero with the same shapes far apart, ±0.1 kcal/mol):

N=CCCl and C=O (formaldehyde), C···O:

distance (Å): energy (kcal/mol)
2.55: -2.4
2.75: -4.3
2.95: -4.8
3.15: -4.6
3.35: -4.1
3.65: -3.2
3.95: -2.5
4.45: -1.6
4.95: -1.1
5.95: -0.6
6.95: -0.3
8.95: -0.1

[C-]#N (cyanide) and OO (hydrogen peroxide), C···H:

1.59: -26.1
1.79: -31.8
1.99: -33.1
2.19: -32.3
2.39: -30.2
2.69: -26.2
2.99: -22.1
3.49: -16.5
3.99: -12.4
4.99: -7.6
5.99: -5.0
7.99: -2.7

CC#CCC#N and c1ccoc1 (furan), C···C:

2.99: -2.0
3.19: -3.6
3.39: -4.0
3.59: -3.8
3.79: -3.3
4.09: -2.6
4.39: -2.0
4.89: -1.2
5.39: -0.8
6.39: -0.4
7.39: -0.2
9.39: -0.1

C[C@@](N)(O)F and C (methane), H···C:

2.23: -0.6
2.43: -1.6
2.63: -1.8
2.83: -1.6
3.03: -1.4
3.33: -1.0
3.63: -0.7
4.13: -0.4
4.63: -0.2
5.63: -0.1
6.63: 0.0
8.63: 0.0